Calculated conformers (isolated molecules, atoms numbered as in the SMILES, hydrogens last, ±0.1 kcal/mol):

**CC(C)(C)/C=C\C=C/c1ccco1**

conformer	shape	energy above the lowest (kcal/mol)
1	C1-C2-C5-C6 179°; C5-C6-C7-C8 -180°; C7-C8-C9-C10 -179°	0.00
2	C1-C2-C5-C6 -173°; C5-C6-C7-C8 167°; C7-C8-C9-C10 -24°	0.49
3	C1-C2-C5-C6 -122°; C5-C6-C7-C8 179°; C7-C8-C9-C10 179°	0.59
4	C1-C2-C5-C6 -126°; C5-C6-C7-C8 -164°; C7-C8-C9-C10 23°	0.89

**CC(C)(C)/C=C\C=C\c1ccco1**

conformer	shape	energy above the lowest (kcal/mol)
1	C1-C2-C5-C6 -180°; C5-C6-C7-C8 180°; C7-C8-C9-C10 -180°	0.00
2	C1-C2-C5-C6 -122°; C5-C6-C7-C8 180°; C7-C8-C9-C10 -180°	0.44
3	C1-C2-C5-C6 4°; C5-C6-C7-C8 179°; C7-C8-C9-C10 180°	0.46
4	C1-C2-C5-C6 -63°; C5-C6-C7-C8 -177°; C7-C8-C9-C10 6°	1.33
5	C1-C2-C5-C6 2°; C5-C6-C7-C8 -179°; C7-C8-C9-C10 4°	1.70

**CC(C)/C=C/C=C/C(F)F**

conformer	shape	energy above the lowest (kcal/mol)
1	C1-C2-C4-C5 -119°; C4-C5-C6-C7 -180°; C6-C7-C8-F9 -125°	0.00
2	C1-C2-C4-C5 3°; C4-C5-C6-C7 -179°; C6-C7-C8-F9 8°	0.26
3	C1-C2-C4-C5 120°; C4-C5-C6-C7 33°; C6-C7-C8-F9 119°	2.17
4	C1-C2-C4-C5 -120°; C4-C5-C6-C7 -35°; C6-C7-C8-F9 7°	3.01